Geometry, calculated (gas phase, Å, at the energy minimum)

23
C7H11NO4
O -0.346 -1.100 4.187
H 0.960 -1.853 2.770
H 0.969 1.062 2.524
C 0.036 0.503 2.423
H -0.718 1.199 2.056
H -0.717 -1.198 1.355
H 1.123 0.600 -2.365
C -0.010 0.514 -4.631
N 0.224 0.169 -2.240
C 0.640 -0.153 0.107
H -0.815 0.872 -5.265
C -0.125 -0.293 -0.975
O 1.250 -1.529 1.910
O -0.767 1.061 4.575
O -1.700 -0.474 -3.252
H 1.608 0.333 0.049
H 0.472 -0.325 -5.132
C -0.369 0.042 3.794
H -1.088 -0.785 -0.955
C 0.231 -0.657 1.450
H 0.726 1.303 -4.489
C -0.597 0.028 -3.331
H -0.986 0.679 5.434
SMILES: CC(=O)N/C=C/[C@@H](O)CC(=O)O

30
C12H15NO2
H 2.257 0.738 2.810
N -2.904 -0.232 -0.773
C 2.072 0.709 0.671
C -0.388 0.322 0.966
C -2.806 0.725 0.229
C 2.718 0.433 1.879
C 3.916 -0.338 -0.504
H -3.718 1.288 0.360
H 0.501 1.798 -0.307
C 3.945 -0.217 1.897
O -5.054 0.260 -1.315
H -4.895 -2.063 -2.519
C 2.685 0.315 -0.518
H 4.380 -0.631 -1.435
H 0.538 -1.055 -0.049
C 0.712 1.349 0.664
O -0.366 -0.729 0.003
H 0.661 2.137 1.418
H -1.842 1.752 1.732
H 2.199 0.530 -1.461
C -3.980 -1.479 -2.554
H 5.503 -1.111 0.717
C 4.548 -0.606 0.704
H -3.926 -0.998 -3.529
H -3.120 -2.134 -2.434
H -2.098 -0.808 -0.944
C -4.053 -0.407 -1.495
H 4.433 -0.419 2.840
C -1.735 0.971 0.991
H -0.185 -0.104 1.957
SMILES: CC(=O)N/C=C\[C@@H](O)Cc1ccccc1

23
C6H11NO4S
C 2.715 -3.190 -0.637
H -2.166 2.492 -2.141
H -1.330 0.947 -1.797
C -1.514 1.960 -1.453
O -3.497 1.000 -0.046
H 3.694 -3.453 -0.248
H -1.840 1.109 2.156
O -2.607 3.260 0.515
H -0.585 2.504 -1.305
H 1.317 0.399 0.629
C 2.374 -1.797 -0.177
H 0.410 -2.369 0.043
H 2.770 -3.194 -1.724
O 3.194 -0.908 -0.099
C -1.214 1.201 1.260
O -0.159 2.099 1.433
C 0.558 -0.362 0.537
S -2.392 1.906 0.076
H 1.983 -3.931 -0.321
H -0.545 2.957 1.641
N 1.044 -1.594 0.121
H -1.481 -0.904 0.723
C -0.728 -0.132 0.814
SMILES: CC(=O)N/C=C/[C@@H](O)S(C)(=O)=O